**Computed geometry and vibrations of CSC(=O)/C=C\[C@H](O)S, C5H8O2S2 (isolated molecules, Å, at the energy minimum)**

17
CSC(=O)/C=C\[C@H](O)S
H -0.708 2.116 2.563
S 1.354 1.555 1.480
O -0.795 0.667 0.279
C 0.052 2.668 2.018
O -1.155 -0.474 -2.130
H -1.430 -2.094 0.382
H 0.522 3.402 2.667
S -1.518 -2.802 -0.750
H -1.292 0.050 -1.325
C 0.405 0.507 0.433
C -0.508 -1.639 -1.756
H 2.235 -0.624 0.202
C 1.218 -0.563 -0.166
H -0.395 3.157 1.159
H 1.537 -2.243 -1.324
C 0.815 -1.480 -1.060
H -0.338 -2.202 -2.672

Harmonic vibrations (cm^-1): 36, 54, 106, 117, 160, 204, 240, 270, 294, 362, 374, 406, 527, 605, 635, 684, 702, 746, 784, 882, 918, 955, 981, 988, 998, 1069, 1145, 1258, 1278, 1345, 1357, 1439, 1468, 1477, 1484, 1657, 1692, 2698, 3066, 3092, 3162, 3168, 3169, 3181, 3638
Zero-point energy: 78.4 kcal/mol
Entropy at 298.15 K (vibrations below 60 cm^-1 counted as 60): 431.5 J/(mol K)
Rotational constants (GHz): 2.585, 0.563, 0.539